## Bond lengths and angles of COc1cc2cnc(C(C)(C)CF)cc2cc1C#N (computed, isolated molecules, atoms numbered as in the SMILES, hydrogens last)

| bond | length (Å) |
| --- | --- |
| C1-O2 | 1.418 |
| O2-C3 | 1.347 |
| C3:C4 | 1.372 |
| C4:C5 | 1.416 |
| C5:C6 | 1.417 |
| C6:N7 | 1.309 |
| N7:C8 | 1.366 |
| C8-C9 | 1.519 |
| C9-C10 | 1.524 |
| C9-C11 | 1.532 |
| C9-C12 | 1.522 |
| C12-F13 | 1.390 |
| C8:C14 | 1.372 |
| C14:C15 | 1.414 |
| C15:C16 | 1.414 |
| C16:C17 | 1.373 |
| C17-C18 | 1.433 |
| C18#N19 | 1.158 |
| C17:C3 | 1.428 |
| C15:C5 | 1.408 |

| angle | value (degrees) |
| --- | --- |
| C1-O2-C3 | 116.8 |
| O2-C3-C4 | 125.7 |
| O2-C3-C17 | 114.7 |
| C4-C3-C17 | 119.6 |
| C3-C4-C5 | 119.7 |
| C4-C5-C6 | 122.1 |
| C4-C5-C15 | 121.0 |
| C6-C5-C15 | 116.9 |
| C5-C6-N7 | 124.2 |
| C6-N7-C8 | 119.0 |
| N7-C8-C9 | 114.5 |
| N7-C8-C14 | 121.7 |
| C9-C8-C14 | 123.8 |
| C8-C9-C10 | 112.7 |